## Proton affinities (computed, isolated molecules, 298.15 K, ±0.4 kcal/mol)

### CC(=O)SCO

ion formed: atom | proton affinity (kcal/mol)
- CC(=[OH+])SCO: O | 198.6
- CC(=O)[SH+]CO: S | 184.2

### ON=Cc1cnnnc1

- ON=Cc1cn[nH+]nc1: N | 214.1
- ON=Cc1cnn[nH+]c1: N | 209.1
- [OH2+]N=Cc1cnnnc1: O | 163.4

### NCOCN

- NCOC[NH3+]: N | 223.3

### CCOC(=O)NCC=O

- CCOC(=[OH+])NCC=O: O | 209.7
- CC[OH+]C(=O)NCC=O: O | 191.0